Interaction energies of CC#C/C=C/P and Clc1ccccc1, P···C, calculated (gas phase, molecules kept rigid in the shapes that they have in contact, zero with the same shapes far apart, ±0.4 kJ/mol):

distance (Å): energy (kJ/mol)
3.12: -9.0
3.32: -17.6
3.52: -19.6
3.72: -18.5
3.92: -16.1
4.22: -12.2
4.52: -8.9
5.02: -5.0
5.52: -2.7
6.52: -0.9
7.52: -0.3
9.52: 0.0